## Isomers (calculated, isolated molecules, 298.15 K)

### C3H8ClNSi (±0.013 eV)

isomer	ΔH relative to the lowest isomer listed (eV)
[SiH3]C/N=C/CCl	0.454
N=C(C[SiH3])CCl	0.000
[SiH3]/C=N/CCCl	0.555
[SiH3][C@H]1N[C@@H]1CCl	0.894

### C5H8O4 (±0.008 eV)

isomer	ΔH relative to the lowest isomer listed (eV)
O=C(/C=C\O)OCCO	0.000
O=C(/C=C/O)OCCO	0.301

### C14H13ClOS (±0.012 eV)

isomer	ΔH relative to the lowest isomer listed (eV)
C[S@](=O)[C@@H](c1ccccc1)c1ccc(Cl)cc1	0.001
C[S@](=O)[C@H](c1ccccc1)c1ccc(Cl)cc1	0.000

### C11H18OS (±0.02 eV)

isomer	ΔH relative to the lowest isomer listed (eV)
C1C[C@H]2C[C@H]3CC[C@H]3C[C@@H]2SCO1	0.836
CSc1cc(C(C)C)oc1C(C)C	0.000

### C12H22S2 (±0.01 eV)

isomer	ΔH relative to the lowest isomer listed (eV)
C1CSCC[C@H]2CCCSCC[C@H]2C1	0.000
C1CSCC[C@H]2CCCSCC[C@@H]2C1	0.127

### C8H17NO2S (±0.01 eV)

isomer	ΔH relative to the lowest isomer listed (eV)
CS(=O)(=O)[C@H]1CCC[C@H](CN)C1	0.028
CS(=O)(=O)[C@H]1CCC[C@@H](CN)C1	0.000